## Computed conformers (isolated molecules, atoms numbered as in the SMILES, hydrogens last, from a machine-learned potential, ±0.1 kcal/mol)

### C[Si](C)(CO)c1nc([C@@H](O)c2ccnnn2)no1

conformer	shape	relative energy (kcal/mol)
1	C1-Si2-C4-O5 -61°; Si2-C4-O5-H27 -56°; C1-Si2-C6-N7 97°; N7-C8-C9-O10 167°; C8-C9-O10-H29 96°; hydrogen bond O5-H···N7 2.06 Å; hydrogen bond O10-H···N16 2.06 Å	0.00
2	C1-Si2-C4-O5 -171°; Si2-C4-O5-H27 67°; C1-Si2-C6-N7 129°; N7-C8-C9-O10 -177°; C8-C9-O10-H29 -18°; hydrogen bond O5-H···N7 2.18 Å; hydrogen bond O10-H···N17 2.14 Å	0.63
3	C1-Si2-C4-O5 64°; Si2-C4-O5-H27 177°; C1-Si2-C6-N7 -170°; N7-C8-C9-O10 -61°; C8-C9-O10-H29 106°; hydrogen bond O10-H···N16 2.01 Å	1.01
4	C1-Si2-C4-O5 62°; Si2-C4-O5-H27 179°; C1-Si2-C6-N7 -132°; N7-C8-C9-O10 -57°; C8-C9-O10-H29 106°; hydrogen bond O10-H···N16 2.02 Å	1.09
5	C1-Si2-C4-O5 62°; Si2-C4-O5-H27 -177°; C1-Si2-C6-N7 61°; N7-C8-C9-O10 -59°; C8-C9-O10-H29 102°; hydrogen bond O10-H···N16 2.03 Å	1.10

### C#Cc1cccc(C(=O)OCCO)c1

conformer	shape	relative energy (kcal/mol)
1	C6-C7-C8-O9 -1°; C7-C8-O10-C11 175°; C8-O10-C11-C12 73°; O10-C11-C12-O13 -94°; C11-C12-O13-H23 44°; hydrogen bond O13-H···O9 1.92 Å	0.00
2	C6-C7-C8-O9 179°; C7-C8-O10-C11 176°; C8-O10-C11-C12 73°; O10-C11-C12-O13 -94°; C11-C12-O13-H23 44°; hydrogen bond O13-H···O9 1.92 Å	0.15
3	C6-C7-C8-O9 -2°; C7-C8-O10-C11 -180°; C8-O10-C11-C12 179°; O10-C11-C12-O13 -64°; C11-C12-O13-H23 58°	0.34
4	C6-C7-C8-O9 -177°; C7-C8-O10-C11 -180°; C8-O10-C11-C12 -179°; O10-C11-C12-O13 64°; C11-C12-O13-H23 -56°	0.55
5	C6-C7-C8-O9 -178°; C7-C8-O10-C11 -180°; C8-O10-C11-C12 -86°; O10-C11-C12-O13 -63°; C11-C12-O13-H23 60°	0.68

### NS(=O)(=O)[C@@H]1C[C@H]2CNC[C@@H]21

conformer	shape	relative energy (kcal/mol)
1	H12-N1-S2-O3 128°; N1-S2-C5-C6 173°	0.00
2	H12-N1-S2-O3 6°; N1-S2-C5-C6 -74°	0.11
3	H12-N1-S2-O3 -48°; N1-S2-C5-C6 -73°	1.35
4	H12-N1-S2-O3 0°; N1-S2-C5-C6 50°	1.95

### NS(=O)(=O)[C@@H]1C[C@H]2CNC[C@H]21

conformer	shape	relative energy (kcal/mol)
1	H12-N1-S2-O3 9°; N1-S2-C5-C6 -70°	0.00
2	H12-N1-S2-O3 123°; N1-S2-C5-C6 171°	0.17
3	H12-N1-S2-O3 8°; N1-S2-C5-C6 -71°	1.15
4	H12-N1-S2-O3 -131°; N1-S2-C5-C6 51°	1.43
5	H12-N1-S2-O3 177°; N1-S2-C5-C6 171°	1.60